# Reaction energies (computed, gas phase, 298.15 K, machine-learned potential, ±0.6 kcal/mol)

reaction: type | reaction enthalpy (kcal/mol) | ΔG (kcal/mol)
Oc1ccc(C2CC2)s1 + [H][H] (hydrogen) -> CC(C)c1ccc(O)s1: opening of the three-membered ring with hydrogen | -37.4 | -29.4
Oc1ccc(C2CC2)s1 + ClCl (chlorine) -> Oc1ccc(C2(Cl)CC2)s1 + Cl (hydrogen chloride): chlorination of a saturated carbon | -28.7 | -27.9